## Computed molecules in contact (isolated molecules, best geometry found, against the relaxed molecules far apart, from a machine-learned potential, ±0.004 eV)

pair	binding energy (eV)
CC(C)(C)CS with OC=O	0.329
CC#CP(C)C with FC(F)F	0.187
C[P@@H]CC(=O)O with S	0.239
C[C@@](N)(O)C#N with CN(C)C	0.482

23
CC(C)(C)CS and OC=O, binding energy 0.329 eV
C -0.1830 -1.3263 -1.3781
C 0.3044 0.1041 -1.1701
C 1.6870 0.2809 -1.7884
C -0.6773 1.0720 -1.8317
C 0.3242 0.4559 0.3211
S 1.4100 -0.5544 1.3745
H 0.5262 -2.0490 -0.9743
H -0.2958 -1.5327 -2.4429
H -1.1497 -1.4843 -0.8969
H 1.6523 0.0634 -2.8563
H 2.0401 1.3063 -1.6645
H 2.4123 -0.3884 -1.3272
H -1.6799 0.9555 -1.4185
H -0.7288 0.8851 -2.9047
H -0.3655 2.1072 -1.6842
H -0.6793 0.3993 0.7411
H 0.6919 1.4750 0.4537
H 0.6454 -1.6523 1.3829
O -0.3478 0.2577 4.0053
C -1.5972 -0.0557 3.6779
O -1.9508 -0.5212 2.6260
H 0.2374 0.0316 3.2511
H -2.2762 0.1703 4.5044

20
CC#CP(C)C and FC(F)F, binding energy 0.187 eV
C -1.3497 -1.9849 -1.7978
C -0.8617 -0.8189 -1.0707
C -0.4434 0.1467 -0.4657
P 0.1345 1.4349 0.5948
C 1.8926 1.5034 0.0747
C -0.5242 2.9019 -0.2902
H -0.7872 -2.8693 -1.5047
H -2.4003 -2.1623 -1.5756
H -1.2433 -1.8462 -2.8718
H 2.3686 2.3455 0.5765
H 1.9922 1.6179 -1.0034
H 2.3904 0.5888 0.3903
H -0.2356 2.9034 -1.3401
H -0.1390 3.7989 0.1942
H -1.6095 2.9108 -0.2140
F 1.3885 -1.7346 1.7716
C 0.1226 -2.0413 2.0519
F -0.2361 -3.0676 1.2785
F 0.0629 -2.4402 3.3211
H -0.5224 -1.1870 1.8804

16
C[P@@H]CC(=O)O and S, binding energy 0.239 eV
C 1.0633 1.5320 1.6067
P -0.1320 2.3476 0.4731
C 0.0330 1.2930 -1.0529
C -0.1306 -0.1636 -0.7762
O 0.7741 -0.9125 -0.4831
O -1.4131 -0.5532 -0.8445
H 0.9613 0.4503 1.6480
H 0.9211 1.9502 2.6022
H 2.0738 1.7762 1.2822
H -1.3081 1.7342 0.9587
H -0.7194 1.6347 -1.7604
H 1.0258 1.4660 -1.4626
H -1.4515 -1.4986 -0.6158
S -0.9907 -3.8227 -0.0967
H -0.8438 -4.1376 -1.3877
H 0.1368 -3.0959 -0.0911